Enthalpies of isomers (computed, gas phase, 298.15 K)

**C12H16N6O3 (±0.3 kcal/mol)**

| isomer | ΔH relative to the lowest isomer listed (kcal/mol) |
| --- | --- |
| CO/C(=N/O)c1cccc([C@H](Oc2nnn[nH]2)N(C)C)c1 | 0.0 |
| CO/C(=N\O)c1cccc([C@H](Oc2nnn[nH]2)N(C)C)c1 | 1.6 |

**C9H16O (±0.5 kcal/mol)**

| isomer | ΔH relative to the lowest isomer listed (kcal/mol) |
| --- | --- |
| CC(C)[C@H]1CCC=C[C@@H]1O | 0.0 |
| CC(=O)CC(C)(C)C1CC1 | 9.2 |

**C7H11N5O (±0.6 kcal/mol)**

| isomer | ΔH relative to the lowest isomer listed (kcal/mol) |
| --- | --- |
| O=C([C@H]1CCCCN1)n1cnnn1 | 0.0 |
| NC[C@H]1Nc2ncncc2[C@@H]1NO | 2.7 |
| CCc1c(NN)cnnc1/C=N/O | 47.8 |

**C15H13ClO2 (±0.8 kcal/mol)**

| isomer | ΔH relative to the lowest isomer listed (kcal/mol) |
| --- | --- |
| O[C@H](/C=C\Oc1ccccc1)c1ccc(Cl)cc1 | 0.0 |
| Clc1ccc(/C=C\OCOc2ccccc2)cc1 | 1.5 |
| Clc1ccc(CO/C=C\Oc2ccccc2)cc1 | 10.2 |
| C=C[C@H](O/C=C\c1ccc(Cl)cc1)c1ccco1 | 26.6 |

**C10H11FSi (±0.2 kcal/mol)**

| isomer | ΔH relative to the lowest isomer listed (kcal/mol) |
| --- | --- |
| C=C(/C=C/[SiH3])c1ccc(F)cc1 | 0.0 |
| C=C(/C=C\[SiH3])c1ccc(F)cc1 | 1.9 |

**C9H10Br2F3N3O3 (±0.3 kcal/mol)**

| isomer | ΔH relative to the lowest isomer listed (kcal/mol) |
| --- | --- |
| NCO[C@]1(O)C[C@@](Br)(C(F)(F)F)c2onc(Br)c2[C@@H]1N | 0.0 |
| NCO[C@]1(O)C[C@](Br)(C(F)(F)F)c2onc(Br)c2[C@H]1N | 0.0 |
| NCO[C@]1(O)C[C@@](Br)(C(F)(F)F)c2onc(Br)c2[C@H]1N | 0.7 |
| NCO[C@]1(O)C[C@](Br)(C(F)(F)F)c2onc(Br)c2[C@@H]1N | 2.6 |